Isomers of C18H23N3O2S (computed, isolated molecules, 298.15 K, from a machine-learned potential, ±4 kJ/mol)

isomer,enthalpy above the lowest of these (kJ/mol)
C[C@@]1(C(=O)Cc2cnn[nH]2)CC[C@@H](C#C[C@H]2CCCC[C@H]2C=O)S1,286.7
NS(=O)(=O)[C@H]1CC[C@H](Cc2cccc(/C=N/c3cc[nH]c3)c2)CC1,64.6
CS[C@@]12[C@H](CC[C@@H]1OCc1cccc(/C=N/O)c1)NCC[C@@H]2C#N,265.6
CN[C@@H]([C@@H](CSc1ccccc1)c1cnc2c(c1)OCO2)N(C)C,202.5
c1cc2c(CCC[C@@H]3CO[C@H]4NC[C@@H]5OCCC[C@@]354)snc2cn1,140.8
O=C(N[C@@H]1CC[C@H]2OCC[C@@H](Cc3ccsn3)[C@@H]2C1)c1ccc[nH]1,0.0
CC(=O)[C@@H]1Cc2c1nn(C)c2CNCc1cccc([C@H](S)CO)c1,291.6
C=Cc1ccnc(CCc2onc3c2SCC[C@@H](C(C)(C)C)O3)n1,231.6